Electron affinities of radicals, computed (gas phase, 298.15 K, machine-learned potential, ±2 kJ/mol):

radical: anion, electron affinity (kJ/mol)
CC([NH])c1ccco1: CC([NH-])c1ccco1, 106.1
N#C[CH]C1CCSC1: N#C[CH-]C1CCSC1, 168.5
NCC(C[O])CC1CC1: NCC(C[O-])CC1CC1, 210.1
O=C[C]1NC(=O)C1CF: O=C[C-]1NC(=O)C1CF, 190.5
O=CC1[N]C(=O)C1CF: O=CC1[N-]C(=O)C1CF, 324.4
O=CC1NC(=O)[C]1CF: O=CC1NC(=O)[C-]1CF, 262.6
O=[N+]([O-])C1=C[N]N=C1: O=[N+]([O-])c1cn[n-]c1, 404.3
[O]N=Cc1nnns1: [O-]N=Cc1nnns1, 307.1